Acidities (computed, gas phase, 298.15 K, from a machine-learned potential, ±0.02 eV):

CS(=O)(=O)CC(=O)C=CCBr:

ion formed,atom,deprotonation enthalpy (eV)
CS(=O)(=O)[CH-]C(=O)C=CCBr,C,14.451
[CH2-]S(=O)(=O)CC(=O)C=CCBr,C,15.456

C=CN(NC(C)=O)C(=O)O:

ion formed,atom,deprotonation enthalpy (eV)
C=CN(NC(C)=O)C(=O)[O-],O,14.100
C=CN([N-]C(C)=O)C(=O)O,N,14.269
C=CN(NC([CH2-])=O)C(=O)O,C,15.349